Computed conformers of CC(C)c1nccc([SiH3])n1 (gas phase, atoms numbered as in the SMILES, hydrogens last, ±0.4 kJ/mol):

conformer: shape, relative energy (kJ/mol)
- 1: C1-C2-C4-N5 -61°, 0.00
- 2: C1-C2-C4-N5 119°, 0.21